Conformers, computed (gas phase, atoms numbered as in the SMILES, hydrogens last, ±0.1 kcal/mol)

**C=C(C)C(=O)/C=C/[C@H](O)Cc1ccccc1**

conformer: shape, relative energy (kcal/mol)
1: C1-C2-C4-O5 -172°; C2-C4-C6-C7 -175°; C6-C7-C8-O9 3°; C7-C8-O9-H25 -175°; C7-C8-C10-C11 -180°, 0.00
2: C1-C2-C4-O5 -163°; C2-C4-C6-C7 -153°; C6-C7-C8-O9 23°; C7-C8-O9-H25 54°; C7-C8-C10-C11 56°, 0.72
3: C1-C2-C4-O5 -171°; C2-C4-C6-C7 -176°; C6-C7-C8-O9 -132°; C7-C8-O9-H25 54°; C7-C8-C10-C11 -66°, 1.36
4: C1-C2-C4-O5 -179°; C2-C4-C6-C7 -180°; C6-C7-C8-O9 12°; C7-C8-O9-H25 59°; C7-C8-C10-C11 60°, 1.41
5: C1-C2-C4-O5 -168°; C2-C4-C6-C7 -166°; C6-C7-C8-O9 -122°; C7-C8-O9-H25 -70°; C7-C8-C10-C11 64°, 1.74

**C=C(C)C(=O)/C=C\[C@H](O)Cc1ccccc1**

1: C1-C2-C4-O5 167°; C2-C4-C6-C7 161°; C6-C7-C8-O9 -152°; C7-C8-O9-H25 -175°; C7-C8-C10-C11 -178°, 0.00
2: C1-C2-C4-O5 -168°; C2-C4-C6-C7 -151°; C6-C7-C8-O9 -78°; C7-C8-O9-H25 68°; C7-C8-C10-C11 -61°; hydrogen bond O9-H···O5 2.01 Å, 0.08
3: C1-C2-C4-O5 -6°; C2-C4-C6-C7 163°; C6-C7-C8-O9 -154°; C7-C8-O9-H25 -176°; C7-C8-C10-C11 -180°, 1.71
4: C1-C2-C4-O5 7°; C2-C4-C6-C7 -155°; C6-C7-C8-O9 -76°; C7-C8-O9-H25 69°; C7-C8-C10-C11 -60°; hydrogen bond O9-H···O5 1.99 Å, 1.96
5: C1-C2-C4-O5 167°; C2-C4-C6-C7 156°; C6-C7-C8-O9 -144°; C7-C8-O9-H25 64°; C7-C8-C10-C11 50°, 2.15

**C=C(C)C(=O)/C=C\[C@H](O)Cl**

1: C1-C2-C4-O5 -165°; C2-C4-C6-C7 -170°; C6-C7-C8-O9 20°; C7-C8-O9-H19 -43°; hydrogen bond O9-H···O5 1.69 Å, 0.00
2: C1-C2-C4-O5 5°; C2-C4-C6-C7 -174°; C6-C7-C8-O9 23°; C7-C8-O9-H19 -43°; hydrogen bond O9-H···O5 1.67 Å, 1.69
3: C1-C2-C4-O5 165°; C2-C4-C6-C7 162°; C6-C7-C8-O9 -141°; C7-C8-O9-H19 178°, 1.95
4: C1-C2-C4-O5 -168°; C2-C4-C6-C7 -154°; C6-C7-C8-O9 -82°; C7-C8-O9-H19 73°; hydrogen bond O9-H···O5 2.03 Å, 2.24

**C=C(C)C(=O)/C=C/[C@H](O)F**

1: C1-C2-C4-O5 -176°; C2-C4-C6-C7 -174°; C6-C7-C8-O9 120°; C7-C8-O9-H19 -46°, 0.00
2: C1-C2-C4-O5 -169°; C2-C4-C6-C7 -165°; C6-C7-C8-O9 -9°; C7-C8-O9-H19 172°, 0.53
3: C1-C2-C4-O5 171°; C2-C4-C6-C7 172°; C6-C7-C8-O9 -118°; C7-C8-O9-H19 -47°, 0.96
4: C1-C2-C4-O5 178°; C2-C4-C6-C7 176°; C6-C7-C8-O9 -130°; C7-C8-O9-H19 175°, 1.24
5: C1-C2-C4-O5 152°; C2-C4-C6-C7 -32°; C6-C7-C8-O9 -126°; C7-C8-O9-H19 176°, 1.65

**C=C(C)C(=O)/C=C/[C@H](O)c1ccc([N+](=O)[O-])cc1**

1: C1-C2-C4-O5 -178°; C2-C4-C6-C7 -176°; C6-C7-C8-O9 3°; C7-C8-O9-H27 -177°; C7-C8-C10-C11 -110°, 0.00
2: C1-C2-C4-O5 -171°; C2-C4-C6-C7 -171°; C6-C7-C8-O9 3°; C7-C8-O9-H27 -179°; C7-C8-C10-C11 -108°, 0.03
3: C1-C2-C4-O5 171°; C2-C4-C6-C7 173°; C6-C7-C8-O9 -122°; C7-C8-O9-H27 52°; C7-C8-C10-C11 -69°, 0.53
4: C1-C2-C4-O5 -173°; C2-C4-C6-C7 -175°; C6-C7-C8-O9 -121°; C7-C8-O9-H27 52°; C7-C8-C10-C11 -71°, 0.56
5: C1-C2-C4-O5 -153°; C2-C4-C6-C7 33°; C6-C7-C8-O9 -122°; C7-C8-O9-H27 56°; C7-C8-C10-C11 -69°, 0.96

**C=C(C)C(=O)/C=C/CO**

1: C1-C2-C4-O5 170°; C2-C4-C6-C7 171°; C6-C7-C8-O9 0°; C7-C8-O9-H19 -177°, 0.00
2: C1-C2-C4-O5 -175°; C2-C4-C6-C7 -176°; C6-C7-C8-O9 -4°; C7-C8-O9-H19 -68°, 0.00
3: C1-C2-C4-O5 -169°; C2-C4-C6-C7 -170°; C6-C7-C8-O9 126°; C7-C8-O9-H19 -57°, 0.76
4: C1-C2-C4-O5 -149°; C2-C4-C6-C7 32°; C6-C7-C8-O9 0°; C7-C8-O9-H19 -65°, 1.32
5: C1-C2-C4-O5 0°; C2-C4-C6-C7 -180°; C6-C7-C8-O9 0°; C7-C8-O9-H19 -179°, 1.79